Vibrations, calculated (isolated molecules, harmonic)

CCC[C@H](C)c1cncnn1, C8H13N3:

Vibrational wavenumbers, cm⁻¹: 28, 63, 76, 144, 167, 209, 246, 251, 259, 316, 380, 402, 481, 579, 610, 643, 751, 793, 810, 880, 899, 932, 951, 999, 1012, 1038, 1056, 1075, 1084, 1099, 1141, 1157, 1182, 1223, 1254, 1278, 1301, 1336, 1354, 1388, 1401, 1406, 1416, 1419, 1452, 1487, 1500, 1502, 1508, 1512, 1516, 1556, 1611, 3020, 3024, 3030, 3036, 3038, 3056, 3082, 3110, 3116, 3117, 3127, 3166, 3211
Zero-point energy: 540 kJ/mol
Entropy at 298.15 K (vibrations below 60 cm^-1 counted as 60): 436.0 J/(mol K)
Rotational constants (GHz): 1.672, 0.727, 0.625

c1cc2nnc3c(c2o1)C[C@H](SCCCC1CCCCCC1)CC3, C20H28N2OS:

Vibrational wavenumbers, cm⁻¹: 21, 31, 42, 53, 60, 90, 104, 115, 141, 156, 189, 195, 200, 233, 238, 260, 279, 288, 293, 308, 333, 354, 357, 374, 416, 430, 447, 479, 497, 507, 519, 528, 559, 598, 606, 643, 684, 699, 733, 754, 761, 769, 779, 795, 812, 839, 846, 880, 880, 882, 889, 896, 906, 918, 931, 952, 976, 1000, 1004, 1016, 1028, 1041, 1043, 1052, 1066, 1070, 1090, 1106, 1108, 1125, 1140, 1153, 1154, 1160, 1167, 1172, 1196, 1209, 1215, 1225, 1234, 1244, 1257, 1268, 1273, 1279, 1290, 1296, 1313, 1319, 1320, 1332, 1347, 1349, 1362, 1367, 1372, 1375, 1377, 1384, 1391, 1396, 1400, 1406, 1408, 1424, 1457, 1474, 1481, 1484, 1485, 1488, 1489, 1492, 1496, 1505, 1506, 1508, 1513, 1574, 1591, 1675, 2996, 3005, 3011, 3017, 3019, 3021, 3025, 3030, 3031, 3035, 3038, 3046, 3048, 3052, 3053, 3055, 3059, 3064, 3066, 3073, 3079, 3088, 3090, 3094, 3101, 3109, 3269, 3290
Zero-point energy: 1190 kJ/mol
Entropy at 298.15 K (vibrations below 60 cm^-1 counted as 60): 637.1 J/(mol K)
Rotational constants (GHz): 0.274, 0.213, 0.158

CC(=O)[C@H]1CO[C@H]2[C@H](C[C@H](O)NN)COC[C@@H](C(C)(C)CO)[C@H]2C1, C17H32N2O5:

Vibrational wavenumbers, cm⁻¹: 30, 38, 42, 46, 56, 72, 106, 113, 134, 144, 167, 172, 179, 193, 202, 216, 224, 233, 235, 247, 266, 272, 288, 298, 308, 318, 332, 346, 349, 359, 375, 384, 416, 422, 464, 469, 482, 485, 510, 530, 556, 574, 585, 627, 639, 658, 691, 780, 808, 818, 846, 886, 900, 901, 925, 928, 934, 942, 954, 959, 960, 969, 976, 1006, 1015, 1026, 1030, 1035, 1038, 1056, 1079, 1086, 1111, 1118, 1134, 1134, 1138, 1147, 1163, 1182, 1186, 1201, 1212, 1229, 1252, 1261, 1267, 1270, 1276, 1283, 1288, 1294, 1317, 1322, 1328, 1335, 1338, 1349, 1358, 1364, 1373, 1380, 1385, 1390, 1393, 1394, 1406, 1410, 1413, 1421, 1427, 1428, 1432, 1441, 1451, 1473, 1484, 1486, 1493, 1499, 1506, 1511, 1516, 1519, 1521, 1524, 1528, 1529, 1697, 1762, 3012, 3013, 3017, 3019, 3024, 3028, 3030, 3032, 3033, 3036, 3040, 3044, 3057, 3066, 3072, 3087, 3090, 3093, 3094, 3097, 3100, 3100, 3110, 3114, 3115, 3119, 3162, 3453, 3541, 3553, 3841, 3851
Zero-point energy: 1309 kJ/mol
Entropy at 298.15 K (vibrations below 60 cm^-1 counted as 60): 698.7 J/(mol K)
Rotational constants (GHz): 0.234, 0.208, 0.137

CC(=O)[C@H]1CO[C@H]2[C@@H](C[C@@H](O)NN)COC[C@H](C(C)(C)CO)[C@H]2C1, C17H32N2O5:

Vibrational wavenumbers, cm⁻¹: 24, 27, 32, 48, 58, 75, 89, 98, 120, 126, 144, 152, 167, 187, 202, 210, 223, 228, 234, 237, 263, 272, 292, 294, 309, 319, 327, 354, 365, 374, 384, 402, 416, 433, 448, 463, 488, 515, 535, 559, 570, 582, 588, 638, 686, 707, 760, 776, 792, 817, 831, 860, 865, 893, 910, 913, 926, 929, 949, 951, 956, 982, 985, 994, 1003, 1012, 1028, 1036, 1062, 1073, 1081, 1084, 1105, 1110, 1122, 1130, 1147, 1152, 1162, 1168, 1184, 1197, 1204, 1211, 1229, 1240, 1253, 1264, 1269, 1283, 1284, 1307, 1311, 1321, 1325, 1337, 1344, 1361, 1367, 1370, 1378, 1380, 1385, 1388, 1390, 1399, 1403, 1408, 1410, 1414, 1421, 1428, 1436, 1442, 1445, 1474, 1481, 1486, 1489, 1492, 1499, 1501, 1503, 1510, 1511, 1523, 1524, 1537, 1674, 1768, 2919, 2976, 3006, 3013, 3018, 3024, 3026, 3030, 3036, 3044, 3045, 3048, 3055, 3059, 3063, 3084, 3088, 3094, 3103, 3104, 3106, 3114, 3120, 3125, 3134, 3141, 3154, 3479, 3500, 3585, 3822, 3855
Zero-point energy: 1307 kJ/mol
Entropy at 298.15 K (vibrations below 60 cm^-1 counted as 60): 703.5 J/(mol K)
Rotational constants (GHz): 0.348, 0.165, 0.133

CNC(=O)c1cccc(N(C)C)c1, C10H14N2O:

Vibrational wavenumbers, cm⁻¹: 44, 55, 90, 105, 123, 130, 173, 186, 202, 260, 286, 317, 321, 405, 423, 450, 473, 519, 547, 592, 673, 698, 755, 776, 805, 872, 884, 906, 979, 981, 1011, 1064, 1087, 1123, 1134, 1154, 1158, 1170, 1186, 1197, 1213, 1269, 1303, 1339, 1356, 1386, 1450, 1458, 1474, 1488, 1491, 1498, 1504, 1517, 1520, 1533, 1541, 1563, 1626, 1656, 1731, 2985, 2994, 3046, 3089, 3096, 3120, 3135, 3144, 3154, 3182, 3199, 3224, 3233, 3668
Zero-point energy: 601 kJ/mol
Entropy at 298.15 K (vibrations below 60 cm^-1 counted as 60): 482.4 J/(mol K)
Rotational constants (GHz): 1.737, 0.432, 0.352